Computed positions (Å), a relaxed molecule. Atoms in the order of the SMILES, hydrogens last

atom,x (Å),y (Å),z (Å)
O1,2.45,-1.32,-1.72
C2,2.04,-0.20,-1.51
O3,2.62,0.89,-2.03
C4,0.86,0.16,-0.66
C5,0.20,-1.04,-0.07
C6,-0.88,-1.04,0.73
C7,-1.55,0.19,1.14
O8,-1.27,1.33,0.85
O9,-2.60,-0.10,1.95
O10,-3.26,1.11,2.35
H11,3.37,0.59,-2.56
H12,1.19,0.86,0.12
H13,0.17,0.75,-1.27
H14,0.64,-1.99,-0.33
H15,-1.29,-1.96,1.11
H16,-2.70,1.77,1.90

Bonds of each atom but hydrogen, with their lengths:
O1: C2 1.21
C2: O1 1.21, O3 1.34, C4 1.50
O3: C2 1.34, H11 0.97
C4: C2 1.50, C5 1.49, H12 1.10, H13 1.09
C5: C4 1.49, C6 1.34, H14 1.08
C6: C5 1.34, C7 1.46, H15 1.08
C7: C6 1.46, O8 1.21, O9 1.36
O8: C7 1.21
O9: C7 1.36, O10 1.44
O10: O9 1.44, H16 0.98

Double bonds: O1=C2, C5=C6, C7=O8

SMILES: O=C(O)C/C=C\C(=O)OO